Distorted molecules, calculated forces (eV/Å, ±0.009) and positions (Å). Atoms in the order of the SMILES, hydrogens last

COc1ccc(CN)o1

Energy above the relaxed shape: 1.197 eV

atom Fx Fy Fz x y z
C1 -3.850 3.011 -3.389 -2.472 -0.143 2.192
O2 -0.722 0.232 0.258 -1.996 0.480 0.977
C3 -0.238 -1.189 0.504 -0.860 -0.023 0.533
C4 1.941 3.326 -4.290 -0.121 -1.065 1.000
C5 -0.305 0.264 -1.403 1.010 -1.096 0.099
C6 -0.979 -1.573 3.382 0.791 -0.156 -0.897
C7 3.391 0.319 -3.010 1.478 0.277 -2.044
N8 -2.224 1.446 2.639 2.081 1.654 -2.081
O9 0.204 0.336 0.140 -0.397 0.502 -0.602
H10 0.951 -0.445 -0.102 -3.427 0.413 2.396
H11 3.080 0.392 3.408 -1.847 0.042 2.931
H12 -0.084 -2.485 -0.362 -2.761 -1.115 2.039
H13 -0.995 -2.863 3.810 -0.255 -1.719 1.711
H14 -0.107 0.344 0.112 1.800 -1.841 0.078
H15 -0.995 0.545 0.855 2.335 -0.414 -2.328
H16 -0.853 -0.005 -0.456 0.891 0.231 -2.936
H17 2.439 -1.564 -0.723 1.209 2.316 -1.856
H18 -0.655 -0.088 -1.373 2.629 1.747 -1.177

N[C@H]1C(=O)N[C@H]1c1ccc(Cl)cc1

Energy above the relaxed shape: 1.807 eV

atom Fx Fy Fz x y z
N1 2.144 8.343 4.052 -0.316 -1.995 -1.213
C2 2.066 -3.177 0.194 -1.182 -0.837 -1.674
C3 0.604 0.821 -0.803 -2.559 -0.571 -1.036
O4 1.096 0.989 0.290 -3.597 -1.185 -0.910
N5 -4.702 1.359 1.802 -2.067 0.732 -0.800
C6 1.480 0.836 3.032 -0.731 0.537 -1.219
C7 -1.103 -1.568 0.395 0.264 0.656 -0.026
C8 -4.511 -0.113 -2.305 -0.066 0.376 1.323
C9 -1.934 -0.873 5.707 0.846 0.375 2.295
C10 2.477 0.485 -1.030 2.139 0.543 2.031
Cl11 0.100 -0.082 0.278 3.332 0.593 3.264
C12 1.951 0.943 -0.636 2.529 0.709 0.719
C13 0.871 -0.449 -0.825 1.593 0.811 -0.305
H14 0.226 0.400 -2.028 -0.323 -2.009 -0.138
H15 -3.358 -7.043 -2.426 -0.650 -2.799 -1.398
H16 -0.470 -0.214 -0.706 -1.168 -0.864 -2.743
H17 1.469 -1.567 -1.231 -2.585 1.525 -0.285
H18 -0.315 0.111 -1.347 -0.314 1.277 -1.867
H19 2.127 0.535 -0.395 -1.181 0.146 1.570
H20 0.671 0.300 -2.692 0.521 0.217 3.432
H21 -1.046 -0.350 -0.028 3.614 0.886 0.532
H22 0.156 0.315 0.698 1.885 0.841 -1.367